## Conformers, computed (gas phase, atoms numbered as in the SMILES, hydrogens last, ±0.4 kJ/mol)

### Oc1ccc2ccc(C3CC3)cc2n1

conformer: shape, relative energy (kJ/mol)
1: H15-O1-C2-C3 -180°; C7-C8-C9-C10 35°, 0.00
2: H15-O1-C2-C3 -180°; C7-C8-C9-C10 145°, 0.77
3: H15-O1-C2-C3 180°; C7-C8-C9-C10 -161°, 3.81
4: H15-O1-C2-C3 0°; C7-C8-C9-C10 145°, 23.29

### C[C@]1(B(O)O)[C@H](F)S[C@H](O)[C@H]1F

1: C1-C2-B3-O4 -80°; C2-B3-O4-H16 177°; C2-B3-O5-H17 0°; S8-C9-O10-H20 -49°, 0.00
2: C1-C2-B3-O4 -160°; C2-B3-O4-H16 1°; C2-B3-O5-H17 179°; S8-C9-O10-H20 -55°, 9.96
3: C1-C2-B3-O4 -61°; C2-B3-O4-H16 -180°; C2-B3-O5-H17 -180°; S8-C9-O10-H20 -53°, 23.08

### C[C@]1(B(O)O)[C@@H](F)S[C@H](O)[C@H]1F

1: C1-C2-B3-O4 138°; C2-B3-O4-H16 7°; C2-B3-O5-H17 -177°; S8-C9-O10-H20 -35°, 0.00
2: C1-C2-B3-O4 -41°; C2-B3-O4-H16 -177°; C2-B3-O5-H17 8°; S8-C9-O10-H20 53°, 0.01
3: C1-C2-B3-O4 169°; C2-B3-O4-H16 178°; C2-B3-O5-H17 -179°; S8-C9-O10-H20 -53°, 24.94